Electron affinities of radicals (computed, gas phase, 298.15 K, machine-learned potential, ±1.9 kJ/mol)

radical,anion,electron affinity (kJ/mol)
[O]CC1CCC(O)C1,[O-]CC1CCC(O)C1,260
[O]C1CCC(CO)C1,[O-]C1CCC(CO)C1,262